Tautomeric equilibria (computed, gas phase, 298.15 K, ±1 to 3 kJ/mol)

tautomer A: tautomer B; ΔH (A to B) (kJ/mol); ΔG (A to B) (kJ/mol); B at equilibrium (%)
N#Cc1ccc(C=C(O)F)cc1: N#Cc1ccc(CC(=O)F)cc1; -76; -77; >99
N=CC(O)F: NCC(=O)F; -69; -72; >99
NC=C(O)F: NCC(=O)F; -99; -99; >99
NCC=C(O)F: NCCC(=O)F; -75; -80; >99
Nc1ccc(C=C(O)F)cc1: Nc1ccc(CC(=O)F)cc1; -85; -87; >99
OC(F)=CBr: O=C(F)CBr; -84; -87; >99
OC(F)=CC1CO1: O=C(F)CC1CO1; -75; -80; >99
OC(F)=CCF: O=C(F)CCF; -93; -95; >99
OC(F)=COC(F)(F)F: O=C(F)COC(F)(F)F; -91; -91; >99
OC(F)=COc1ccccc1: O=C(F)COc1ccccc1; -90; -90; >99
OC(F)=CS: O=C(F)CS; -74; -78; >99
OC(F)C=S: O=C(F)CS; -90; -94; >99
OC(F)=Cc1ccc(C(F)(F)F)cc1: O=C(F)Cc1ccc(C(F)(F)F)cc1; -80; -80; >99
OC(F)=Cc1ccc(F)cc1: O=C(F)Cc1ccc(F)cc1; -83; -84; >99